Effects of one substituent (calculated, isolated molecules, 298.15 K, machine-learned potential, ±0.5 kcal/mol):

Addition of methanol to the carbonyl group with CO:

substituent: molecule, product, reaction enthalpy (kcal/mol)
carboxy: [N-]=[N+]=CCC(=O)CC(=O)O, COC(O)(CC=[N+]=[N-])CC(=O)O, -13.8
methoxycarbonyl: COC(=O)CC(=O)CC=[N+]=[N-], COC(=O)CC(O)(CC=[N+]=[N-])OC, -12.7
dimethylamino: CN(C)CC(=O)CC=[N+]=[N-], COC(O)(CC=[N+]=[N-])CN(C)C, -11.4
vinyl: C=CCC(=O)CC=[N+]=[N-], C=CCC(O)(CC=[N+]=[N-])OC, -11.2
H: CC(=O)CC=[N+]=[N-], COC(C)(O)CC=[N+]=[N-], -11.1
methyl: CCC(=O)CC=[N+]=[N-], CCC(O)(CC=[N+]=[N-])OC, -10.6
isopropyl: CC(C)CC(=O)CC=[N+]=[N-], COC(O)(CC=[N+]=[N-])CC(C)C, -8.2

Bond dissociation enthalpy:

substituent: molecule, product, bond dissociation enthalpy (kcal/mol)
cyclobutyl: O=C(C[SiH3])C(=O)CC1CCC1, O=C([CH][SiH3])C(=O)CC1CCC1 + [H], 93.7
H: CC(=O)C(=O)C[SiH3], CC(=O)C(=O)[CH][SiH3] + [H], 93.8
chloromethyl: O=C(C[SiH3])C(=O)CCCl, O=C([CH][SiH3])C(=O)CCCl + [H], 93.8
trifluoromethoxy: O=C(C[SiH3])C(=O)COC(F)(F)F, O=C([CH][SiH3])C(=O)COC(F)(F)F + [H], 93.9
4-nitrophenyl: O=C(C[SiH3])C(=O)Cc1ccc([N+](=O)[O-])cc1, O=C([CH][SiH3])C(=O)Cc1ccc([N+](=O)[O-])cc1 + [H], 94.6
acetoxy: CC(=O)OCC(=O)C(=O)C[SiH3], CC(=O)OCC(=O)C(=O)[CH][SiH3] + [H], 95.5

substituent: molecule, product, bond dissociation enthalpy (kcal/mol)
phenyl: C#CCC(C)Cc1ccccc1, C#CCC(C)[CH]c1ccccc1 + [H], 89.6
methylthio: C#CCC(C)CSC, C#CCC(C)[CH]SC + [H], 93.4
cyano: C#CCC(C)CC#N, C#CCC(C)[CH]C#N + [H], 94.2
mercapto: C#CCC(C)CS, C#CCC(C)[CH]S + [H], 95.2
nitro: C#CCC(C)C[N+](=O)[O-], C#CCC(C)[CH][N+](=O)[O-] + [H], 97.2
cyclopropyl: C#CCC(C)CC1CC1, C#CCC(C)[CH]C1CC1 + [H], 97.6
chloro: C#CCC(C)CCl, C#CCC(C)[CH]Cl + [H], 98.3
hydroxymethyl: C#CCC(C)CCO, C#CCC(C)[CH]CO + [H], 99.8